Calculated conformers (gas phase, atoms numbered as in the SMILES, hydrogens last, from a machine-learned potential, ±0.004 eV):

**CC(C)(C)[C@@]1(F)C[C@@H](F)[C@@H]2NCC[C@@H](Cl)[C@H]21**

conformer	shape	relative energy (eV)
1	C1-C2-C5-F6 61°; C8 on C10 equatorial; Cl15 on C14 axial; C5 on C16 equatorial	0.000
2	C1-C2-C5-F6 -59°	0.274
3	C1-C2-C5-F6 -157°	0.400

**CC(C)(C)[C@@]1(F)CCC[C@@H](Cc2nnsn2)[C@@H]1F**

conformer	shape	relative energy (eV)
1	C1-C2-C5-F6 -76°; C9-C10-C11-C12 -61°; C10-C11-C12-N13 114°; C2 on C5 equatorial; F6 on C5 axial; C11 on C10 equatorial; F18 on C17 equatorial	0.000
2	C1-C2-C5-F6 164°; C9-C10-C11-C12 77°; C10-C11-C12-N13 -55°; C2 on C5 equatorial; F6 on C5 axial; C11 on C10 equatorial; F18 on C17 equatorial	0.039
3	C1-C2-C5-F6 -73°; C9-C10-C11-C12 52°; C10-C11-C12-N13 80°	0.152
4	C1-C2-C5-F6 45°; C9-C10-C11-C12 53°; C10-C11-C12-N13 -93°	0.156
5	C1-C2-C5-F6 -73°; C9-C10-C11-C12 -66°; C10-C11-C12-N13 -68°	0.197

**CC(C)(C)[C@@]1(F)CCC[C@H](Cc2nnsn2)[C@@H]1F**

conformer	shape	relative energy (eV)
1	C1-C2-C5-F6 44°; C9-C10-C11-C12 68°; C10-C11-C12-N13 70°; C2 on C5 equatorial; F6 on C5 axial; C11 on C10 axial; F18 on C17 equatorial	0.000
2	C1-C2-C5-F6 -75°; C9-C10-C11-C12 171°; C10-C11-C12-N13 120°; C2 on C5 equatorial; F6 on C5 axial; C11 on C10 axial; F18 on C17 equatorial	0.066
3	C1-C2-C5-F6 -163°; C9-C10-C11-C12 174°; C10-C11-C12-N13 -44°; C2 on C5 axial; F6 on C5 equatorial; C11 on C10 equatorial; F18 on C17 axial	0.088
4	C1-C2-C5-F6 -44°; C9-C10-C11-C12 63°; C10-C11-C12-N13 63°; C2 on C5 axial; F6 on C5 equatorial; C11 on C10 equatorial; F18 on C17 axial	0.110
5	C1-C2-C5-F6 -70°; C9-C10-C11-C12 167°; C10-C11-C12-N13 -74°	0.141

**CC(C)(C)[C@@]1(F)CCC[C@H](Cc2nnsn2)[C@H]1F**

conformer	shape	relative energy (eV)
1	C1-C2-C5-F6 -47°; C9-C10-C11-C12 68°; C10-C11-C12-N13 67°; C2 on C5 equatorial; F6 on C5 axial; C11 on C10 axial; F18 on C17 axial	0.000
2	C1-C2-C5-F6 72°; C9-C10-C11-C12 66°; C10-C11-C12-N13 -114°; C2 on C5 equatorial; F6 on C5 axial; C11 on C10 axial; F18 on C17 axial	0.005
3	C1-C2-C5-F6 -47°; C9-C10-C11-C12 180°; C10-C11-C12-N13 -53°; C2 on C5 equatorial; F6 on C5 axial; C11 on C10 axial; F18 on C17 axial	0.017
4	C1-C2-C5-F6 -167°; C9-C10-C11-C12 174°; C10-C11-C12-N13 -65°; C2 on C5 equatorial; F6 on C5 axial; C11 on C10 axial; F18 on C17 axial	0.017
5	C1-C2-C5-F6 51°; C9-C10-C11-C12 169°; C10-C11-C12-N13 96°	0.129